**Bond dissociation enthalpies, calculated (isolated molecules, 298.15 K, some bonds left out, machine-learned potential, ±2 kJ/mol)**

**NCc1cncc(C(F)(F)F)c1**

bond: radicals formed; bond dissociation enthalpy (kJ/mol)
C-N: amino radical, [NH2] + [CH2]c1cncc(C(F)(F)F)c1; 309
C-C: [CH2]N + FC(F)(F)c1c[c]cnc1; 406
C-C: NCc1c[c]cnc1 + F[C](F)F; 459
C-F: NCc1cncc([C](F)F)c1 + fluorine atom, [F]; 499
N-H: [NH]Cc1cncc(C(F)(F)F)c1 + hydrogen atom, [H]; 420
C-H: N[CH]c1cncc(C(F)(F)F)c1 + hydrogen atom, [H]; 333
C-H: NCc1[c]ncc(C(F)(F)F)c1 + hydrogen atom, [H]; 448
C-H: NCc1cn[c]c(C(F)(F)F)c1 + hydrogen atom, [H]; 453
C-H: NCc1[c]c(C(F)(F)F)cnc1 + hydrogen atom, [H]; 476

**CCCOC1(C)OC1(C)NS(=O)(=O)c1ccccc1**

C-C: methyl radical, [CH3] + [CH2]COC1(C)OC1(C)NS(=O)(=O)c1ccccc1; 380
C-C: ethyl radical, [CH2]C + [CH2]OC1(C)OC1(C)NS(=O)(=O)c1ccccc1; 371
C-O: CCC[O] + C[C]1OC1(C)NS(=O)(=O)c1ccccc1; 404
C-C: CCCO[C]1OC1(C)NS(=O)(=O)c1ccccc1 + methyl radical, [CH3]; 400
C-C: CCCOC1(C)O[C]1NS(=O)(=O)c1ccccc1 + methyl radical, [CH3]; 409
C-N: CCCOC1(C)O[C]1C + [NH]S(=O)(=O)c1ccccc1; 410
N-S: CCCOC1(C)OC1(C)[NH] + O=[S](=O)c1ccccc1; 309
C-S: CCCOC1(C)OC1(C)N[S](=O)=O + phenyl radical, [c]1ccccc1; 359
C-H: [CH2]CCOC1(C)OC1(C)NS(=O)(=O)c1ccccc1 + hydrogen atom, [H]; 428
C-H: C[CH]COC1(C)OC1(C)NS(=O)(=O)c1ccccc1 + hydrogen atom, [H]; 417
C-H: CC[CH]OC1(C)OC1(C)NS(=O)(=O)c1ccccc1 + hydrogen atom, [H]; 404
C-H: [CH2]C1(OCCC)OC1(C)NS(=O)(=O)c1ccccc1 + hydrogen atom, [H]; 420
C-H: [CH2]C1(NS(=O)(=O)c2ccccc2)OC1(C)OCCC + hydrogen atom, [H]; 417
N-H: CCCOC1(C)OC1(C)[N]S(=O)(=O)c1ccccc1 + hydrogen atom, [H]; 431
C-H: CCCOC1(C)OC1(C)NS(=O)(=O)c1[c]cccc1 + hydrogen atom, [H]; 478
C-H: CCCOC1(C)OC1(C)NS(=O)(=O)c1c[c]ccc1 + hydrogen atom, [H]; 473
C-H: CCCOC1(C)OC1(C)NS(=O)(=O)c1cc[c]cc1 + hydrogen atom, [H]; 472

**CC(=O)c1nc(C=O)cc(S(C)(=O)=O)n1**

C-C: methyl radical, [CH3] + CS(=O)(=O)c1cc(C=O)nc([C]=O)n1; 367
C-C: acetyl radical, C[C]=O + CS(=O)(=O)c1cc(C=O)n[c]n1; 386
C-C: CC(=O)c1n[c]cc(S(C)(=O)=O)n1 + formyl radical, [CH]=O; 381
C-S: CC(=O)c1n[c]cc(C=O)n1 + C[S](=O)=O; 308
C-S: CC(=O)c1nc(C=O)cc([S](=O)=O)n1 + methyl radical, [CH3]; 313
C-H: [CH2]C(=O)c1nc(C=O)cc(S(C)(=O)=O)n1 + hydrogen atom, [H]; 399
C-H: CC(=O)c1nc(C=O)[c]c(S(C)(=O)=O)n1 + hydrogen atom, [H]; 498
C-H: [CH2]S(=O)(=O)c1cc(C=O)nc(C(C)=O)n1 + hydrogen atom, [H]; 439

**OB(O)n1cnnn1**

B-O: hydroxyl radical, [OH] + O[B]n1cnnn1; 640
B-N: O[B]O + C1=NN=N[N]1; 566
O-H: [O]B(O)n1cnnn1 + hydrogen atom, [H]; 513
C-H: OB(O)n1[c]nnn1 + hydrogen atom, [H]; 509

**C=CC(OC(C)=O)C(C)C**

C-C: vinyl radical, [CH]=C + CC(=O)O[CH]C(C)C; 413
C-O: C=C[CH]C(C)C + CC([O])=O; 315
C-O: C=CC([O])C(C)C + acetyl radical, C[C]=O; 418
C-C: C=CC(O[C]=O)C(C)C + methyl radical, [CH3]; 388
C-C: C=C[CH]OC(C)=O + isopropyl radical, C[CH]C; 304
C-C: C=CC([CH]C)OC(C)=O + methyl radical, [CH3]; 373
C-H: [CH]=CC(OC(C)=O)C(C)C + hydrogen atom, [H]; 467
C-H: C=[C]C(OC(C)=O)C(C)C + hydrogen atom, [H]; 455
C-H: C=C[C](OC(C)=O)C(C)C + hydrogen atom, [H]; 357
C-H: [CH2]C(=O)OC(C=C)C(C)C + hydrogen atom, [H]; 410
C-H: C=CC(OC(C)=O)[C](C)C + hydrogen atom, [H]; 406
C-H: [CH2]C(C)C(C=C)OC(C)=O + hydrogen atom, [H]; 425

**O=C(CC(F)F)SCB(O)O**

C-C: O=[C]SCB(O)O + [CH2]C(F)F; 357
C-C: [CH2]C(=O)SCB(O)O + F[CH]F; 370
C-F: O=C(C[CH]F)SCB(O)O + fluorine atom, [F]; 512
C-S: O=[C]CC(F)F + OB(O)C[S]; 326
C-S: O=C([S])CC(F)F + [CH2]B(O)O; 325
C-B: [CH2]SC(=O)CC(F)F + O[B]O; 425
B-O: O=C(CC(F)F)SC[B]O + hydroxyl radical, [OH]; 635
C-H: O=C([CH]C(F)F)SCB(O)O + hydrogen atom, [H]; 412
C-H: O=C(C[C](F)F)SCB(O)O + hydrogen atom, [H]; 438
C-H: O=C(CC(F)F)S[CH]B(O)O + hydrogen atom, [H]; 383
O-H: [O]B(O)CSC(=O)CC(F)F + hydrogen atom, [H]; 490

**CON1CCC(N)C1**

C-O: methyl radical, [CH3] + NC1CCN([O])C1; 218
N-O: methoxy radical, C[O] + NC1CC[N]C1; 215
C-N: CON1C[CH]CC1 + amino radical, [NH2]; 353
C-H: [CH2]ON1CCC(N)C1 + hydrogen atom, [H]; 402
C-H: CON1[CH]CC(N)C1 + hydrogen atom, [H]; 390
C-H: CON1C[CH]C(N)C1 + hydrogen atom, [H]; 411
C-H: CON1CC[C](N)C1 + hydrogen atom, [H]; 384
N-H: CON1CCC([NH])C1 + hydrogen atom, [H]; 416
C-H: CON1[CH]C(N)CC1 + hydrogen atom, [H]; 388

**CC(=O)CC=CC(=O)CO**

C-C: methyl radical, [CH3] + O=[C]CC=CC(=O)CO; 358
C-C: acetyl radical, C[C]=O + [CH2]C=CC(=O)CO; 274
C-C: [CH2]C(C)=O + [CH]=CC(=O)CO; 400
C-C: [CH]=CCC(C)=O + O=[C]CO; 416
C-C: CC(=O)CC=C[C]=O + [CH2]O; 345
C-O: [CH2]C(=O)C=CCC(C)=O + hydroxyl radical, [OH]; 379
C-H: [CH2]C(=O)CC=CC(=O)CO + hydrogen atom, [H]; 404
C-H: CC(=O)[CH]C=CC(=O)CO + hydrogen atom, [H]; 335
C-H: CC(=O)C[C]=CC(=O)CO + hydrogen atom, [H]; 453
C-H: CC(=O)CC=[C]C(=O)CO + hydrogen atom, [H]; 459
C-H: CC(=O)CC=CC(=O)[CH]O + hydrogen atom, [H]; 334
O-H: CC(=O)CC=CC(=O)C[O] + hydrogen atom, [H]; 456